Conformers (computed, isolated molecules, atoms numbered as in the SMILES, hydrogens last, ±0.4 kJ/mol)

F[C@@H]1CNCC[C@@H]1OC[C@H]1Cc2[nH]c(Br)nc21

conformer: shape, energy above the lowest (kJ/mol)
- 1: C6-C7-O8-C9 143°; C7-O8-C9-C10 -89°; O8-C9-C10-C11 -51°; F1 on C2 axial; O8 on C7 equatorial, 0.0
- 2: C6-C7-O8-C9 -164°; C7-O8-C9-C10 -73°; O8-C9-C10-C11 -44°; F1 on C2 axial; O8 on C7 equatorial, 4.2
- 3: C6-C7-O8-C9 131°; C7-O8-C9-C10 72°; O8-C9-C10-C11 -179°; F1 on C2 axial; O8 on C7 equatorial, 4.5
- 4: C6-C7-O8-C9 175°; C7-O8-C9-C10 -160°; O8-C9-C10-C11 -46°; F1 on C2 axial; O8 on C7 equatorial, 7.0
- 5: C6-C7-O8-C9 76°; C7-O8-C9-C10 -130°; O8-C9-C10-C11 -42°; F1 on C2 axial; O8 on C7 equatorial, 8.1

F[C@@H]1CNCC[C@H]1OC[C@@H]1Cc2[nH]c(Br)nc21

- 1: C6-C7-O8-C9 -162°; C7-O8-C9-C10 163°; O8-C9-C10-C11 -73°; F1 on C2 equatorial; O8 on C7 equatorial, 0.0
- 2: C6-C7-O8-C9 -82°; C7-O8-C9-C10 132°; O8-C9-C10-C11 44°; F1 on C2 equatorial; O8 on C7 equatorial, 1.5
- 3: C6-C7-O8-C9 -162°; C7-O8-C9-C10 172°; O8-C9-C10-C11 170°; F1 on C2 equatorial; O8 on C7 equatorial, 4.0
- 4: C6-C7-O8-C9 -154°; C7-O8-C9-C10 -152°; O8-C9-C10-C11 170°; F1 on C2 axial; O8 on C7 axial, 4.0
- 5: C6-C7-O8-C9 -156°; C7-O8-C9-C10 -159°; O8-C9-C10-C11 168°; F1 on C2 axial; O8 on C7 axial, 4.2

F[C@@H]1CNCC[C@H]1OC[C@H]1Cc2[nH]c(Br)nc21

- 1: C6-C7-O8-C9 -80°; C7-O8-C9-C10 -179°; O8-C9-C10-C11 71°; F1 on C2 axial; O8 on C7 axial, 0.0
- 2: C6-C7-O8-C9 -84°; C7-O8-C9-C10 -177°; O8-C9-C10-C11 70°; F1 on C2 equatorial; O8 on C7 equatorial, 2.9
- 3: C6-C7-O8-C9 -153°; C7-O8-C9-C10 -155°; O8-C9-C10-C11 -45°; F1 on C2 axial; O8 on C7 axial, 3.1
- 4: C6-C7-O8-C9 -161°; C7-O8-C9-C10 153°; O8-C9-C10-C11 -172°; F1 on C2 equatorial; O8 on C7 equatorial, 5.7
- 5: C6-C7-O8-C9 -144°; C7-O8-C9-C10 84°; O8-C9-C10-C11 67°; F1 on C2 equatorial; O8 on C7 equatorial, 6.1

S[C@@H]1CC[C@@H]1[C@@H]1CO1

- 1: H9-S1-C2-C3 51°; C4-C5-C6-C7 39°, 0.0
- 2: H9-S1-C2-C3 52°; C4-C5-C6-C7 160°, 7.5
- 3: H9-S1-C2-C3 -90°; C4-C5-C6-C7 45°, 9.8
- 4: H9-S1-C2-C3 -67°; C4-C5-C6-C7 158°, 12.0
- 5: H9-S1-C2-C3 -80°; C4-C5-C6-C7 36°, 12.5

S[C@@H]1CC[C@@H]1[C@H]1CO1

- 1: H9-S1-C2-C3 165°; C4-C5-C6-C7 112°, 0.0
- 2: H9-S1-C2-C3 52°; C4-C5-C6-C7 -18°, 0.8
- 3: H9-S1-C2-C3 165°; C4-C5-C6-C7 105°, 3.1
- 4: H9-S1-C2-C3 -171°; C4-C5-C6-C7 -16°, 3.5
- 5: H9-S1-C2-C3 -65°; C4-C5-C6-C7 100°, 5.5

CC(=O)N[C@@H]1CC[C@@H]([C@@H]2CO2)C1

- 1: C1-C2-N4-C5 180°; C2-N4-C5-C6 -79°; C7-C8-C9-C10 -96°, 0.0
- 2: C1-C2-N4-C5 179°; C2-N4-C5-C6 57°; C7-C8-C9-C10 156°, 0.1
- 3: C1-C2-N4-C5 -176°; C2-N4-C5-C6 -75°; C7-C8-C9-C10 -95°, 0.6
- 4: C1-C2-N4-C5 -176°; C2-N4-C5-C6 -157°; C7-C8-C9-C10 -92°, 2.1
- 5: C1-C2-N4-C5 -178°; C2-N4-C5-C6 -165°; C7-C8-C9-C10 -96°, 2.6